# Geometry and vibrations, calculated (gas phase, Å, at the energy minimum)

## CN(c1ccc2ccccc2c1)[C@H]1C[C@@H](CCO)C[C@H]1Cl, C18H22ClNO

Harmonic vibrations (cm^-1): 10, 23, 41, 49, 63, 92, 119, 130, 144, 177, 197, 214, 233, 250, 267, 308, 317, 325, 339, 370, 409, 432, 442, 472, 491, 511, 529, 544, 579, 593, 629, 649, 657, 698, 748, 753, 770, 789, 813, 816, 840, 846, 876, 880, 902, 939, 954, 960, 962, 975, 988, 990, 1008, 1024, 1038, 1048, 1079, 1107, 1125, 1135, 1143, 1149, 1159, 1165, 1185, 1189, 1191, 1222, 1243, 1254, 1262, 1270, 1276, 1291, 1302, 1306, 1319, 1334, 1344, 1356, 1362, 1379, 1392, 1408, 1411, 1421, 1425, 1456, 1472, 1480, 1481, 1489, 1503, 1506, 1514, 1529, 1530, 1553, 1617, 1646, 1677, 3002, 3007, 3015, 3027, 3048, 3054, 3056, 3070, 3083, 3085, 3112, 3117, 3140, 3168, 3173, 3175, 3176, 3189, 3201, 3204, 3230, 3859
Zero-point energy: 9.985 eV
Entropy at 298.15 K (vibrations below 60 cm^-1 counted as 60): 598.6 J/(mol K)
Rotational constants (GHz): 0.622, 0.128, 0.122

43
CN(c1ccc2ccccc2c1)[C@H]1C[C@@H](CCO)C[C@H]1Cl C18H22ClNO
C 0.639 -0.801 2.418
N 0.048 -0.208 1.236
C -1.321 -0.327 1.045
C -2.124 -0.955 2.045
C -3.481 -1.059 1.908
C -4.151 -0.556 0.770
C -5.554 -0.649 0.607
C -6.163 -0.145 -0.514
C -5.385 0.470 -1.521
C -4.024 0.568 -1.388
C -3.368 0.059 -0.238
C -1.967 0.156 -0.085
C 0.868 0.148 0.102
C 2.332 0.489 0.361
C 2.912 0.636 -1.055
C 4.388 0.272 -1.142
C 5.271 1.133 -0.266
O 5.111 2.486 -0.675
C 2.025 -0.267 -1.955
C 0.966 -0.873 -1.041
Cl 1.508 -2.461 -0.388
H 1.686 -0.530 2.473
H 0.569 -1.892 2.426
H 0.154 -0.410 3.312
H -1.661 -1.369 2.926
H -4.058 -1.547 2.683
H -6.139 -1.123 1.385
H -7.235 -0.218 -0.632
H -5.870 0.865 -2.403
H -3.432 1.039 -2.163
H -1.420 0.635 -0.883
H 0.429 1.043 -0.354
H 2.831 -0.337 0.869
H 2.447 1.389 0.964
H 2.800 1.673 -1.371
H 4.518 -0.773 -0.849
H 4.724 0.366 -2.176
H 4.990 1.017 0.785
H 6.313 0.820 -0.374
H 5.676 3.037 -0.133
H 2.599 -1.043 -2.457
H 1.530 0.324 -2.727
H 0.018 -1.079 -1.526

## CN(c1ccc2ccccc2c1)[C@H]1C[C@@H](CCO)C[C@@H]1Cl, C18H22ClNO

Harmonic vibrations (cm^-1): 16, 21, 39, 48, 72, 89, 128, 151, 173, 182, 202, 240, 246, 264, 275, 295, 323, 351, 362, 373, 402, 424, 447, 474, 488, 504, 525, 540, 553, 588, 630, 666, 690, 713, 741, 758, 776, 787, 822, 825, 848, 861, 885, 887, 909, 930, 941, 959, 965, 972, 981, 993, 994, 1010, 1040, 1065, 1078, 1102, 1119, 1121, 1148, 1152, 1156, 1163, 1175, 1179, 1185, 1214, 1227, 1239, 1257, 1259, 1271, 1274, 1292, 1294, 1312, 1318, 1325, 1331, 1360, 1385, 1387, 1400, 1413, 1421, 1431, 1456, 1457, 1476, 1478, 1483, 1498, 1507, 1510, 1530, 1533, 1550, 1622, 1645, 1677, 2968, 3004, 3018, 3024, 3044, 3051, 3068, 3081, 3091, 3107, 3114, 3118, 3140, 3150, 3171, 3174, 3176, 3191, 3200, 3202, 3205, 3860
Zero-point energy: 9.982 eV
Entropy at 298.15 K (vibrations below 60 cm^-1 counted as 60): 591.5 J/(mol K)
Rotational constants (GHz): 0.734, 0.118, 0.115

43
CN(c1ccc2ccccc2c1)[C@H]1C[C@@H](CCO)C[C@@H]1Cl C18H22ClNO
C 0.138 -1.576 1.026
N -0.481 -0.502 0.276
C -0.634 -0.745 -1.104
C -1.436 0.153 -1.870
C -1.657 -0.059 -3.199
C -1.113 -1.187 -3.866
C -1.331 -1.431 -5.241
C -0.795 -2.540 -5.849
C -0.019 -3.448 -5.099
C 0.206 -3.232 -3.762
C -0.335 -2.097 -3.111
C -0.104 -1.850 -1.733
C -0.032 0.846 0.633
C -0.419 1.257 2.069
C 0.842 1.855 2.707
C 0.893 1.735 4.222
C -0.251 2.438 4.920
O -0.200 3.814 4.564
C 1.973 1.106 2.001
C 1.508 1.025 0.557
Cl 1.898 2.564 -0.291
H -0.419 -2.496 0.859
H 1.186 -1.757 0.754
H 0.100 -1.347 2.088
H -1.902 0.996 -1.381
H -2.276 0.631 -3.759
H -1.928 -0.728 -5.808
H -0.965 -2.719 -6.901
H 0.401 -4.319 -5.583
H 0.802 -3.930 -3.188
H 0.506 -2.560 -1.192
H -0.480 1.528 -0.080
H -0.744 0.379 2.630
H -1.254 1.955 2.062
H 0.908 2.910 2.440
H 1.834 2.150 4.590
H 0.871 0.678 4.505
H -1.206 1.999 4.614
H -0.154 2.317 6.002
H -0.902 4.275 5.024
H 2.947 1.579 2.105
H 2.042 0.088 2.399
H 1.986 0.247 -0.033

## C=C(c1ccc(OC)cc1)C1CC1, C12H14O

Harmonic vibrations (cm^-1): 10, 54, 84, 120, 141, 201, 253, 264, 304, 327, 343, 420, 443, 486, 506, 553, 617, 644, 689, 705, 759, 784, 815, 821, 839, 849, 861, 912, 947, 958, 966, 977, 1028, 1054, 1080, 1083, 1107, 1126, 1139, 1143, 1183, 1201, 1206, 1214, 1225, 1286, 1294, 1336, 1342, 1415, 1440, 1460, 1472, 1480, 1506, 1515, 1518, 1556, 1620, 1660, 1675, 3021, 3089, 3141, 3144, 3152, 3157, 3160, 3192, 3199, 3208, 3220, 3230, 3244, 3247
Zero-point energy: 6.225 eV
Entropy at 298.15 K (vibrations below 60 cm^-1 counted as 60): 454.5 J/(mol K)
Rotational constants (GHz): 2.089, 0.395, 0.345

27
C=C(c1ccc(OC)cc1)C1CC1 C12H14O
C -2.449 1.231 1.309
C -1.762 0.378 0.537
C -0.281 0.349 0.497
C 0.497 1.396 1.017
C 1.876 1.353 0.993
C 2.535 0.250 0.442
O 3.893 0.296 0.473
C 4.581 -0.817 -0.061
C 1.791 -0.791 -0.097
C 0.397 -0.727 -0.069
C -2.480 -0.616 -0.313
C -2.557 -0.400 -1.800
C -3.794 -0.281 -0.951
H -3.528 1.216 1.316
H -1.961 1.944 1.958
H 0.016 2.270 1.432
H 2.468 2.165 1.389
H 5.637 -0.611 0.075
H 4.318 -1.734 0.469
H 4.369 -0.940 -1.125
H 2.270 -1.650 -0.541
H -0.161 -1.543 -0.504
H -2.363 -1.647 -0.002
H -2.128 0.517 -2.178
H -2.460 -1.255 -2.451
H -4.534 -1.063 -1.022
H -4.191 0.710 -0.793

## COC(=O)c1cocc1Br, C6H5BrO3

Harmonic vibrations (cm^-1): 40, 100, 112, 157, 198, 209, 258, 324, 348, 425, 540, 610, 616, 761, 791, 809, 846, 887, 978, 1077, 1078, 1186, 1190, 1202, 1229, 1243, 1329, 1419, 1481, 1496, 1509, 1559, 1604, 1795, 3066, 3149, 3181, 3296, 3301
Zero-point energy: 2.814 eV
Entropy at 298.15 K (vibrations below 60 cm^-1 counted as 60): 413.1 J/(mol K)
Rotational constants (GHz): 1.409, 0.670, 0.456

15
COC(=O)c1cocc1Br C6H5BrO3
C 1.565 0.101 2.459
O 0.492 -0.136 1.540
C 0.751 0.260 0.280
O 1.784 0.776 -0.061
C -0.386 -0.022 -0.604
C -1.561 -0.607 -0.242
O -2.390 -0.722 -1.297
C -1.740 -0.198 -2.375
C -0.514 0.243 -2.010
Br 0.723 1.029 -3.154
H 1.211 -0.262 3.417
H 2.455 -0.440 2.147
H 1.792 1.162 2.509
H -1.918 -0.977 0.701
H -2.265 -0.206 -3.311

## O=C(CF)O/N=C/c1ccc(C(F)(F)F)cc1, C10H7F4NO2

Harmonic vibrations (cm^-1): 7, 24, 42, 48, 88, 126, 146, 162, 210, 217, 226, 295, 296, 384, 396, 406, 433, 441, 520, 541, 582, 598, 606, 613, 647, 701, 754, 781, 848, 855, 860, 907, 971, 990, 999, 1003, 1037, 1039, 1091, 1129, 1132, 1184, 1199, 1203, 1212, 1242, 1279, 1333, 1343, 1358, 1384, 1421, 1443, 1479, 1559, 1620, 1668, 1674, 1868, 3084, 3135, 3139, 3188, 3206, 3216, 3220
Zero-point energy: 4.389 eV
Entropy at 298.15 K (vibrations below 60 cm^-1 counted as 60): 524.5 J/(mol K)
Rotational constants (GHz): 1.438, 0.141, 0.131

24
O=C(CF)O/N=C/c1ccc(C(F)(F)F)cc1 C10H7F4NO2
O -1.418 -4.375 -3.121
C -0.986 -3.689 -2.251
C -0.280 -4.196 -1.010
F -0.227 -5.560 -1.068
O -1.124 -2.329 -2.356
N -0.573 -1.642 -1.255
C -0.739 -0.387 -1.418
C -0.261 0.565 -0.416
C 0.392 0.149 0.749
C 0.822 1.083 1.675
C 0.600 2.440 1.445
C 1.110 3.454 2.428
F 1.136 2.970 3.673
F 2.359 3.836 2.131
F 0.357 4.557 2.441
C -0.045 2.865 0.292
C -0.474 1.925 -0.637
H -0.822 -3.890 -0.117
H 0.730 -3.794 -0.961
H -1.240 -0.012 -2.307
H 0.555 -0.905 0.920
H 1.322 0.765 2.577
H -0.215 3.918 0.122
H -0.979 2.249 -1.536

## O=C(CF)O/N=C\c1ccc(C(F)(F)F)cc1, C10H7F4NO2

Harmonic vibrations (cm^-1): 4, 20, 32, 65, 76, 136, 150, 153, 175, 206, 274, 290, 330, 353, 406, 413, 483, 510, 540, 570, 570, 585, 615, 615, 644, 746, 756, 797, 828, 851, 864, 904, 940, 983, 986, 1004, 1036, 1039, 1093, 1130, 1141, 1185, 1202, 1213, 1216, 1222, 1277, 1330, 1348, 1358, 1381, 1421, 1446, 1478, 1553, 1620, 1667, 1681, 1869, 3088, 3143, 3164, 3186, 3207, 3219, 3268
Zero-point energy: 4.405 eV
Entropy at 298.15 K (vibrations below 60 cm^-1 counted as 60): 522.0 J/(mol K)
Rotational constants (GHz): 1.455, 0.153, 0.142

24
O=C(CF)O/N=C\c1ccc(C(F)(F)F)cc1 C10H7F4NO2
O -2.176 0.600 3.721
C -1.952 1.399 2.870
C -2.416 2.841 2.879
F -3.140 3.053 4.019
O -1.218 1.002 1.780
N -1.015 2.050 0.863
C -0.344 1.675 -0.162
C 0.241 0.394 -0.573
C 0.176 -0.810 0.144
C 0.769 -1.953 -0.371
C 1.429 -1.914 -1.594
C 2.019 -3.180 -2.147
F 2.938 -2.937 -3.085
F 2.602 -3.911 -1.192
F 1.077 -3.950 -2.708
C 1.504 -0.730 -2.315
C 0.912 0.413 -1.801
H -3.036 3.043 2.009
H -1.560 3.513 2.859
H -0.197 2.498 -0.852
H -0.329 -0.856 1.093
H 0.722 -2.878 0.186
H 2.021 -0.700 -3.263
H 0.970 1.338 -2.359